**Heats of reaction, calculated (gas phase, 298.15 K, ±0.04 eV)**

reaction: type; ΔH (eV); Gibbs energy of reaction (eV); log10 K
- CC(=O)c1cc(C(C)C)ccc1C(C)(C)C + O[N+](=O)[O-] ⇌ CC(=O)c1cc(C(C)C)cc([N+](=O)[O-])c1C(C)(C)C + O: nitration of the aromatic ring with nitric acid; -0.955; -0.877; 14.8
- CC(C)c1cc(F)no1 + ClCl ⇌ CC(CCl)c1cc(F)no1 + Cl: chlorination of a saturated carbon; -1.197; -1.174; 19.8